Calculated geometry (isolated molecules, Å, at the energy minimum)

24
C9H13NS
C 0.4175 -0.8063 -1.5967
H 0.9435 0.5938 -0.0420
H 0.8818 -0.4185 -3.6664
H 1.4618 0.8250 -2.5589
C -1.1187 0.8700 -0.5044
C 0.6332 0.1460 -2.7687
C -0.9509 0.3567 4.6654
N -1.2045 1.0879 5.5287
C -1.1233 2.1798 -0.2571
H -2.0146 2.7747 -0.3924
H -0.4414 -1.4475 -1.8197
H -2.0240 0.3730 -0.8373
H -0.4603 -1.5863 3.8994
C -0.6322 -0.5567 3.6190
S -0.2394 -1.2089 1.0193
C 1.6521 -1.6804 -1.4049
H 1.8888 -2.1994 -2.3329
C 0.0764 -0.0051 -0.3309
H -0.7389 0.8976 2.0941
H 1.5181 -2.4275 -0.6257
H 2.5126 -1.0647 -1.1367
C -0.5590 -0.1410 2.3437
H -0.2492 0.7482 -2.9746
H -0.2295 2.6895 0.0796

Structure: C=C[C@@H](S/C=C/C#N)C(C)C

24
C9H13NS
H -0.1743 -0.8120 -1.7773
C 0.2778 -0.1508 0.2741
H 0.5595 4.4292 -1.1822
C 1.8965 -0.5592 -1.5710
H -2.3946 -0.9945 0.1818
H 1.1313 2.0930 -0.8933
H 1.1776 0.1472 0.8156
C 0.6429 -0.5458 -1.1176
H -1.4437 -2.3101 -0.5137
H 0.0851 -3.1451 1.9918
S -0.8358 1.3050 0.2582
H 1.4448 -2.0253 1.8843
C 0.5556 -2.3866 1.3674
H 2.7271 -0.2881 -0.9314
N -2.3583 4.7548 0.1602
H 0.8742 -2.8619 0.4393
C -0.1242 3.7633 -0.6786
H 2.1243 -0.8490 -2.5864
C 0.1893 2.4662 -0.5120
H -2.1799 -2.5001 1.0716
C -1.6850 -1.7882 0.4126
C -1.3546 4.3131 -0.2167
C -0.4248 -1.2544 1.0852
H -0.7109 -0.8006 2.0381

Structure: C=C[C@@H](S/C=C\C#N)C(C)C